## Enthalpies of isomers (calculated, isolated molecules, 298.15 K)

### C5H11BO2S (±0.4 kcal/mol)

| isomer | relative enthalpy (kcal/mol) |
| --- | --- |
| C=C(C)CSCB(O)O | 12.5 |
| OB(O)[C@H]1CCCSC1 | 1.2 |
| CS[C@H]1CC[C@H]1B(O)O | 20.6 |
| CC(=O)CBC[S@](C)=O | 101.2 |
| OB(O)[C@H]1CC[C@H](S)C1 | 3.8 |
| OB(O)C[C@H]1CCCS1 | 0.0 |
| CS(=O)(=O)CBC1CC1 | 107.3 |
| CS(=O)(=O)BCC1CC1 | 118.3 |
| C=C(C)BCS(C)(=O)=O | 101.4 |
| OB(O)C1CCSCC1 | 1.0 |
| C=CCBCS(C)(=O)=O | 103.9 |
| OB(O)C[C@H]1CCSC1 | 0.7 |

### C12H13FO3 (±0.3 kcal/mol)

| isomer | relative enthalpy (kcal/mol) |
| --- | --- |
| COC/C=C\C(=O)OCc1ccc(F)cc1 | 0.3 |
| COC/C=C/C(=O)OCc1ccc(F)cc1 | 0.0 |

### C9H12N2O (±0.5 kcal/mol)

| isomer | relative enthalpy (kcal/mol) |
| --- | --- |
| CCc1ncccc1NC(C)=O | 0.0 |
| Cc1ccc(CN(C)N=O)cc1 | 57.9 |